**Computed proton affinities of C#CC1CC(=O)N(C=O)C1 (gas phase, 298.15 K, machine-learned potential, ±0.02 eV)**

{"ion_formed": "C#CC1CC(=[OH+])N(C=O)C1", "atom": "O", "proton_affinity_ev": 8.807}
{"ion_formed": "C#CC1CC(=O)N(C=[OH+])C1", "atom": "O", "proton_affinity_ev": 8.796}